# Conformers, calculated (gas phase, atoms numbered as in the SMILES, hydrogens last, machine-learned potential, ±0.4 kJ/mol)

## CC(=O)N[C@@H](C(=O)S(N)(=O)=O)C1(C(=O)Nc2nnsn2)CC1

conformer  shape                                                                                                                                                          relative energy (kJ/mol)
1          C1-C2-N4-C5 179°; C2-N4-C5-C6 43°; N4-C5-C6-O7 62°; C5-C6-S8-N9 130°; C6-S8-N9-H28 67°; hydrogen bond N9-H···O3 2.19 Å                                         0.0
2          C1-C2-N4-C5 -174°; C2-N4-C5-C6 65°; N4-C5-C6-O7 14°; C5-C6-S8-N9 158°; C6-S8-N9-H28 60°; hydrogen bond N4-H···O14 2.17 Å; hydrogen bond N15-H···O11 2.07 Å     2.3
3          C1-C2-N4-C5 172°; C2-N4-C5-C6 52°; N4-C5-C6-O7 53°; C5-C6-S8-N9 126°; C6-S8-N9-H28 68°; hydrogen bond N4-H···O14 2.09 Å; hydrogen bond N9-H···O3 2.28 Å        9.2
4          C1-C2-N4-C5 -177°; C2-N4-C5-C6 127°; N4-C5-C6-O7 -138°; C5-C6-S8-N9 117°; C6-S8-N9-H28 -56°; hydrogen bond N4-H···O10 2.10 Å; hydrogen bond N9-H···O14 2.13 Å  13.6

## CC(=O)N[C@@H](C(=O)c1ccccc1)c1ccccc1

conformer  shape                                                                                        relative energy (kJ/mol)
1          C1-C2-N4-C5 -178°; C2-N4-C5-C6 154°; N4-C5-C6-O7 14°; C5-C6-C8-C9 -179°; N4-C5-C14-C15 -82°  0.0
2          C1-C2-N4-C5 -180°; C2-N4-C5-C6 155°; N4-C5-C6-O7 13°; C5-C6-C8-C9 3°; N4-C5-C14-C15 98°      0.0
3          C1-C2-N4-C5 -176°; C2-N4-C5-C6 153°; N4-C5-C6-O7 14°; C5-C6-C8-C9 4°; N4-C5-C14-C15 -82°     0.1
4          C1-C2-N4-C5 -173°; C2-N4-C5-C6 67°; N4-C5-C6-O7 36°; C5-C6-C8-C9 35°; N4-C5-C14-C15 112°     11.4

## CC(=O)N[C@@H](C(C)=O)[C@@](C)(CN)c1ccccc1/C=N/O

conformer  shape                                                                                                                                                         relative energy (kJ/mol)
1          C1-C2-N4-C5 -172°; C2-N4-C5-C6 129°; N4-C5-C6-C7 -167°; N4-C5-C9-C10 -69°; C5-C9-C11-N12 174°; hydrogen bond O21-H···O3 2.06 Å                                0.0
2          C1-C2-N4-C5 178°; C2-N4-C5-C6 74°; N4-C5-C6-C7 -127°; N4-C5-C9-C10 176°; C5-C9-C11-N12 67°; hydrogen bond N4-H···N12 2.03 Å; hydrogen bond O21-H···O3 2.28 Å  4.7
3          C1-C2-N4-C5 175°; C2-N4-C5-C6 71°; N4-C5-C6-C7 19°; N4-C5-C9-C10 174°; C5-C9-C11-N12 171°; hydrogen bond N4-H···N20 2.08 Å                                    8.6
4          C1-C2-N4-C5 -177°; C2-N4-C5-C6 128°; N4-C5-C6-C7 -147°; N4-C5-C9-C10 172°; C5-C9-C11-N12 179°                                                                 18.9
5          C1-C2-N4-C5 166°; C2-N4-C5-C6 71°; N4-C5-C6-C7 18°; N4-C5-C9-C10 171°; C5-C9-C11-N12 -179°                                                                    20.7